# Electron affinities of radicals, calculated (isolated molecules, 298.15 K, machine-learned potential, ±0.02 eV)

{"radical": "N#CCC(=O)OCC[NH]", "anion": "N#CCC(=O)OCC[NH-]", "electron_affinity_ev": 1.339}
{"radical": "N#CCC(=O)O[CH]C(N)=O", "anion": "N#CCC(=O)O[CH-]C(N)=O", "electron_affinity_ev": 2.157}
{"radical": "Cc1ccc([CH]C(=O)OCS)cc1", "anion": "Cc1ccc([CH-]C(=O)OCS)cc1", "electron_affinity_ev": 2.162}
{"radical": "Cc1ccc([CH]C(=O)OCCC#N)cc1", "anion": "Cc1ccc([CH-]C(=O)OCCC#N)cc1", "electron_affinity_ev": 2.308}
{"radical": "N#CCC(=O)O[CH]C=O", "anion": "N#CCC(=O)O[CH-]C=O", "electron_affinity_ev": 2.381}
{"radical": "Cc1ccc(CC(=O)OC[S])cc1", "anion": "Cc1ccc(CC(=O)OC[S-])cc1", "electron_affinity_ev": 2.555}
{"radical": "N#CCC(=O)O[CH]C(=O)O", "anion": "N#CCC(=O)O[CH-]C(=O)O", "electron_affinity_ev": 2.580}
{"radical": "N#C[CH]C(=O)OCC1CC1", "anion": "N#C[CH-]C(=O)OCC1CC1", "electron_affinity_ev": 2.811}
{"radical": "N#C[CH]C(=O)OCCN", "anion": "N#C[CH-]C(=O)OCCN", "electron_affinity_ev": 2.869}
{"radical": "N#C[CH]C(=O)OCC=O", "anion": "N#C[CH-]C(=O)OCC=O", "electron_affinity_ev": 3.172}
{"radical": "N#C[CH]C(=O)OCC(N)=O", "anion": "N#C[CH-]C(=O)OCC(N)=O", "electron_affinity_ev": 3.270}
{"radical": "N#C[CH]C(=O)OCC(=O)O", "anion": "N#C[CH-]C(=O)OCC(=O)O", "electron_affinity_ev": 3.335}
{"radical": "N#CCC(=O)OCC([NH])=O", "anion": "N#CCC(=O)OCC([NH-])=O", "electron_affinity_ev": 3.592}
{"radical": "N#CCC(=O)OCC([O])=O", "anion": "N#CCC(=O)OCC(=O)[O-]", "electron_affinity_ev": 4.240}